Computed conformers of CN(/C=C/S)C[N+](=O)[O-] (gas phase, atoms numbered as in the SMILES, hydrogens last, ±0.1 kcal/mol):

conformer	shape	ΔE (kcal/mol)
1	C1-N2-C3-C4 -154°; C3-C4-S5-H15 -121°; C1-N2-C6-N7 81°; N2-C6-N7-O8 -20°	0.00
2	C1-N2-C3-C4 155°; C3-C4-S5-H15 -111°; C1-N2-C6-N7 -82°; N2-C6-N7-O8 22°	0.50
3	C1-N2-C3-C4 5°; C3-C4-S5-H15 121°; C1-N2-C6-N7 75°; N2-C6-N7-O8 -69°	0.72
4	C1-N2-C3-C4 150°; C3-C4-S5-H15 -11°; C1-N2-C6-N7 -80°; N2-C6-N7-O8 23°	2.08
5	C1-N2-C3-C4 4°; C3-C4-S5-H15 10°; C1-N2-C6-N7 73°; N2-C6-N7-O8 97°	2.22